## Conformers, computed (isolated molecules, atoms numbered as in the SMILES, hydrogens last, machine-learned potential, ±0.004 eV)

### CS/C(O)=C/C(=O)COc1ccccc1

conformer	shape	ΔE (eV)
1	C1-S2-C3-O4 -1°; S2-C3-O4-H19 -180°; C3-C5-C6-O7 0°; C5-C6-C8-O9 -17°; C6-C8-O9-C10 -75°; hydrogen bond O4-H···O7 1.55 Å	0.000
2	C1-S2-C3-O4 -2°; S2-C3-O4-H19 -180°; C3-C5-C6-O7 -1°; C5-C6-C8-O9 -18°; C6-C8-O9-C10 -75°; hydrogen bond O4-H···O7 1.55 Å	0.000
3	C1-S2-C3-O4 0°; S2-C3-O4-H19 180°; C3-C5-C6-O7 0°; C5-C6-C8-O9 1°; C6-C8-O9-C10 -179°; hydrogen bond O4-H···O7 1.54 Å	0.023

### CS/C(O)=C\C(=O)COc1ccccc1

conformer	shape	ΔE (eV)
1	C1-S2-C3-O4 142°; S2-C3-O4-H19 -18°; C3-C5-C6-O7 -9°; C5-C6-C8-O9 -35°; C6-C8-O9-C10 -67°	0.000
2	C1-S2-C3-O4 -134°; S2-C3-O4-H19 15°; C3-C5-C6-O7 -3°; C5-C6-C8-O9 -24°; C6-C8-O9-C10 -73°	0.030
3	C1-S2-C3-O4 140°; S2-C3-O4-H19 -17°; C3-C5-C6-O7 -2°; C5-C6-C8-O9 -11°; C6-C8-O9-C10 179°	0.062
4	C1-S2-C3-O4 28°; S2-C3-O4-H19 -177°; C3-C5-C6-O7 166°; C5-C6-C8-O9 -54°; C6-C8-O9-C10 174°	0.122
5	C1-S2-C3-O4 -64°; S2-C3-O4-H19 -18°; C3-C5-C6-O7 149°; C5-C6-C8-O9 -33°; C6-C8-O9-C10 -69°	0.129

### O=C(O)C/C=C/OCCc1ccccc1

conformer	shape	ΔE (eV)
1	O1-C2-O3-H16 0°; O1-C2-C4-C5 -11°; C2-C4-C5-C6 -124°; C5-C6-O7-C8 0°; C6-O7-C8-C9 -179°	0.000
2	O1-C2-O3-H16 0°; O1-C2-C4-C5 -10°; C2-C4-C5-C6 -124°; C5-C6-O7-C8 -2°; C6-O7-C8-C9 -178°	0.001
3	O1-C2-O3-H16 0°; O1-C2-C4-C5 -10°; C2-C4-C5-C6 -128°; C5-C6-O7-C8 -2°; C6-O7-C8-C9 -178°	0.018
4	O1-C2-O3-H16 -1°; O1-C2-C4-C5 -13°; C2-C4-C5-C6 -125°; C5-C6-O7-C8 -5°; C6-O7-C8-C9 -78°	0.018
5	O1-C2-O3-H16 1°; O1-C2-C4-C5 -121°; C2-C4-C5-C6 114°; C5-C6-O7-C8 1°; C6-O7-C8-C9 177°	0.034

### O=C(O)C/C=C\OCCc1ccccc1

conformer	shape	ΔE (eV)
1	O1-C2-O3-H16 7°; O1-C2-C4-C5 -130°; C2-C4-C5-C6 32°; C5-C6-O7-C8 -162°; C6-O7-C8-C9 172°	0.000
2	O1-C2-O3-H16 0°; O1-C2-C4-C5 7°; C2-C4-C5-C6 -101°; C5-C6-O7-C8 172°; C6-O7-C8-C9 -93°	0.024
3	O1-C2-O3-H16 0°; O1-C2-C4-C5 5°; C2-C4-C5-C6 143°; C5-C6-O7-C8 -161°; C6-O7-C8-C9 77°	0.048
4	O1-C2-O3-H16 -1°; O1-C2-C4-C5 -8°; C2-C4-C5-C6 -145°; C5-C6-O7-C8 165°; C6-O7-C8-C9 176°	0.052
5	O1-C2-O3-H16 0°; O1-C2-C4-C5 7°; C2-C4-C5-C6 146°; C5-C6-O7-C8 -175°; C6-O7-C8-C9 179°	0.053

### CC(=O)O[C@H]1O[C@@H]1[S@](C)=O

conformer	shape	ΔE (eV)
1	C1-C2-O4-C5 179°; C2-O4-C5-O6 95°; O6-C7-S8-C9 56°	0.000
2	C1-C2-O4-C5 -176°; C2-O4-C5-O6 -151°; O6-C7-S8-C9 60°	0.043
3	C1-C2-O4-C5 -178°; C2-O4-C5-O6 -157°; O6-C7-S8-C9 -158°	0.074
4	C1-C2-O4-C5 -177°; C2-O4-C5-O6 98°; O6-C7-S8-C9 -159°	0.104

### C=C(C)c1cccc(CNC(C)=O)c1

conformer	shape	ΔE (eV)
1	C1-C2-C4-C5 26°; C7-C8-C9-N10 -108°; C8-C9-N10-C11 -90°; C9-N10-C11-C12 175°	0.000
2	C1-C2-C4-C5 -29°; C7-C8-C9-N10 -107°; C8-C9-N10-C11 -89°; C9-N10-C11-C12 175°	0.002
3	C1-C2-C4-C5 -156°; C7-C8-C9-N10 103°; C8-C9-N10-C11 87°; C9-N10-C11-C12 -174°	0.008
4	C1-C2-C4-C5 155°; C7-C8-C9-N10 -105°; C8-C9-N10-C11 -90°; C9-N10-C11-C12 177°	0.011
5	C1-C2-C4-C5 -156°; C7-C8-C9-N10 -72°; C8-C9-N10-C11 92°; C9-N10-C11-C12 -174°	0.015